Conformers (computed, gas phase, atoms numbered as in the SMILES, hydrogens last, ±0.1 kcal/mol)

C#CN(c1cn[nH]c1)S(=O)(=O)c1ncn[nH]1

{"conformer": "1", "shape": "C2-N3-C4-C5 -90°; C2-N3-S9-O10 178°; N3-S9-C12-N13 -60°", "energy_above_the_lowest_kcal_per_mol": 0.00}
{"conformer": "2", "shape": "C2-N3-C4-C5 -29°; C2-N3-S9-O10 -39°; N3-S9-C12-N13 73°", "energy_above_the_lowest_kcal_per_mol": 0.09}
{"conformer": "3", "shape": "C2-N3-C4-C5 44°; C2-N3-S9-O10 162°; N3-S9-C12-N13 66°", "energy_above_the_lowest_kcal_per_mol": 0.59}
{"conformer": "4", "shape": "C2-N3-C4-C5 -145°; C2-N3-S9-O10 163°; N3-S9-C12-N13 68°", "energy_above_the_lowest_kcal_per_mol": 0.61}

C#CN(c1cncc(F)n1)S(=O)(=O)c1cc(CN)cnc1C=C

{"conformer": "1", "shape": "C2-N3-C4-C5 -4°; C2-N3-S11-O12 124°; N3-S11-C14-C15 -115°; C15-C16-C17-N18 110°; C16-C17-N18-H30 -64°", "energy_above_the_lowest_kcal_per_mol": 0.00}
{"conformer": "2", "shape": "C2-N3-C4-C5 6°; C2-N3-S11-O12 5°; N3-S11-C14-C15 117°; C15-C16-C17-N18 -118°; C16-C17-N18-H30 67°", "energy_above_the_lowest_kcal_per_mol": 0.04}
{"conformer": "3", "shape": "C2-N3-C4-C5 -149°; C2-N3-S11-O12 42°; N3-S11-C14-C15 96°; C15-C16-C17-N18 84°; C16-C17-N18-H30 58°", "energy_above_the_lowest_kcal_per_mol": 1.09}
{"conformer": "4", "shape": "C2-N3-C4-C5 156°; C2-N3-S11-O12 57°; N3-S11-C14-C15 116°; C15-C16-C17-N18 131°; C16-C17-N18-H30 -68°", "energy_above_the_lowest_kcal_per_mol": 4.16}
{"conformer": "5", "shape": "C2-N3-C4-C5 159°; C2-N3-S11-O12 57°; N3-S11-C14-C15 117°; C15-C16-C17-N18 80°; C16-C17-N18-H30 57°", "energy_above_the_lowest_kcal_per_mol": 4.50}

C#CN(c1ncc(C(F)F)s1)S(=O)(=O)c1ccccn1

{"conformer": "1", "shape": "C2-N3-C4-N5 3°; C6-C7-C8-F9 125°; C2-N3-S12-O13 41°; N3-S12-C15-C16 119°", "energy_above_the_lowest_kcal_per_mol": 0.00}
{"conformer": "2", "shape": "C2-N3-C4-N5 -171°; C6-C7-C8-F9 126°; C2-N3-S12-O13 -1°; N3-S12-C15-C16 130°", "energy_above_the_lowest_kcal_per_mol": 0.01}
{"conformer": "3", "shape": "C2-N3-C4-N5 1°; C6-C7-C8-F9 123°; C2-N3-S12-O13 40°; N3-S12-C15-C16 120°", "energy_above_the_lowest_kcal_per_mol": 0.01}
{"conformer": "4", "shape": "C2-N3-C4-N5 -168°; C6-C7-C8-F9 -7°; C2-N3-S12-O13 -131°; N3-S12-C15-C16 126°", "energy_above_the_lowest_kcal_per_mol": 0.13}
{"conformer": "5", "shape": "C2-N3-C4-N5 -79°; C6-C7-C8-F9 127°; C2-N3-S12-O13 -165°; N3-S12-C15-C16 113°", "energy_above_the_lowest_kcal_per_mol": 2.14}